Reaction enthalpies from bond strengths, calculated (gas phase, 298.15 K, bond dissociation enthalpies in kcal/mol, from a machine-learned potential, ±0.5 kcal/mol)

CC(C)CSCC(=O)O + water (O) -> 2-propanol (CC(C)O) + CSCC(=O)O: ΔH 10.4 kcal/mol
  broken: C-C in CC(C)CSCC(=O)O 82.0, O-H in water (O) 118.6
  formed: C-O in 2-propanol (CC(C)O) 95.4, C-H in CSCC(=O)O 94.8

CC(C)CSCCc1ccccc1 + methane (C) -> CSCC(C)C + ethylbenzene (CCc1ccccc1): ΔH 4.4 kcal/mol
  broken: S-C in CC(C)CSCCc1ccccc1 74.5, C-H in methane (C) 104.7
  formed: S-C in CSCC(C)C 73.0, C-H in ethylbenzene (CCc1ccccc1) 101.8

CC(C)CSCF + chlorine (ClCl) -> CC(C)Cl + FCSCCl: ΔH -22.1 kcal/mol
  broken: C-C in CC(C)CSCF 82.5, Cl-Cl in chlorine (ClCl) 57.8
  formed: C-Cl in CC(C)Cl 85.3, C-Cl in FCSCCl 77.1